A distorted molecule: computed positions (nm) and forces (kJ/mol/nm, ±9); atoms in the order of the SMILES, hydrogens last

C=C(/C=C/Cl)N(C)C

Energy above the relaxed shape: 144.5 kJ/mol

C1: at (-0.0857, 0.0812, 0.1557); force (866, 950, 2914)
C2: at (0.0026, 0.0157, 0.0733); force (-4032, 881, -818)
C3: at (0.1300, -0.0242, 0.1157); force (279, 3818, 4200)
C4: at (0.2022, -0.1131, 0.0642); force (1804, -5866, -4109)
Cl5: at (0.3547, -0.1749, 0.1218); force (-394, 519, 2)
N6: at (-0.0412, -0.0302, -0.0555); force (-813, 1156, -889)
C7: at (-0.1888, -0.0099, -0.0822); force (1097, 1790, 3563)
C8: at (0.0355, 0.0343, -0.1682); force (171, 2010, 3187)
H9: at (-0.1909, 0.1193, 0.1344); force (1769, -829, 59)
H10: at (-0.0469, 0.1053, 0.2724); force (-1054, -654, -3300)
H11: at (0.1730, 0.0280, 0.2052); force (-626, -355, -764)
H12: at (0.1611, -0.1795, -0.0225); force (913, 1361, 1521)
H13: at (-0.2089, -0.0564, -0.1704); force (-648, -1152, -2403)
H14: at (-0.2246, 0.1019, -0.0858); force (838, -1777, 27)
H15: at (-0.2413, -0.0606, 0.0024); force (183, 435, -816)
H16: at (0.0044, 0.1474, -0.1718); force (539, -1920, -416)
H17: at (0.0224, -0.0201, -0.2560); force (-457, -564, -1501)
H18: at (0.1415, 0.0291, -0.1376); force (-433, 196, -456)